# Computed conformers (gas phase, atoms numbered as in the SMILES, hydrogens last, machine-learned potential, ±0.4 kJ/mol)

## COCOB(O)c1c[nH]cc1OC[C@@H]1CCC[C@@H]1S(C)(=O)=O

conformer  shape                                                                                                                   energy above the lowest (kJ/mol)
1          C1-O2-C3-O4 66°; O2-C3-O4-B5 155°; C3-O4-B5-O6 2°; O4-B5-O6-H28 -180°; O4-B5-C7-C8 -2°                                  0.00
2          C1-O2-C3-O4 175°; O2-C3-O4-B5 -85°; C3-O4-B5-O6 -7°; O4-B5-O6-H28 -180°; O4-B5-C7-C8 -4°                                8.39
3          C1-O2-C3-O4 66°; O2-C3-O4-B5 58°; C3-O4-B5-O6 -13°; O4-B5-O6-H28 -10°; O4-B5-C7-C8 -9°; hydrogen bond O6-H···O2 2.02 Å  13.73
4          C1-O2-C3-O4 -68°; O2-C3-O4-B5 120°; C3-O4-B5-O6 174°; O4-B5-O6-H28 -179°; O4-B5-C7-C8 -16°                              20.75
5          C1-O2-C3-O4 -66°; O2-C3-O4-B5 149°; C3-O4-B5-O6 170°; O4-B5-O6-H28 173°; O4-B5-C7-C8 133°                               37.34

## COCOC(=O)[C@]1(OC)CCN[C@H]([Si](C)(C)CS(C)(=O)=O)NCC1

conformer  shape                                                                                                                                                    energy above the lowest (kJ/mol)
1          C1-O2-C3-O4 67°; O2-C3-O4-C5 86°; C3-O4-C5-O6 6°; O4-C5-C7-O8 167°; C5-C7-O8-C9 -61°; hydrogen bond N12-H···O21 2.11 Å; hydrogen bond N22-H···O8 2.15 Å  0.00
2          C1-O2-C3-O4 67°; O2-C3-O4-C5 87°; C3-O4-C5-O6 6°; O4-C5-C7-O8 171°; C5-C7-O8-C9 -69°; hydrogen bond N12-H···O21 2.14 Å                                   3.59
3          C1-O2-C3-O4 -69°; O2-C3-O4-C5 -180°; C3-O4-C5-O6 1°; O4-C5-C7-O8 -43°; C5-C7-O8-C9 -64°; hydrogen bond N12-H···O21 2.15 Å                                4.46
4          C1-O2-C3-O4 -75°; O2-C3-O4-C5 101°; C3-O4-C5-O6 0°; O4-C5-C7-O8 162°; C5-C7-O8-C9 -60°; hydrogen bond N22-H···O8 2.13 Å                                  8.89
5          C1-O2-C3-O4 -73°; O2-C3-O4-C5 100°; C3-O4-C5-O6 6°; O4-C5-C7-O8 78°; C5-C7-O8-C9 -81°; hydrogen bond N22-H···O20 2.10 Å                                  20.41

## COCOC(=O)[C@@]1(S(C)(=O)=O)Cc2nnsc2C1

conformer  shape                                                                                   energy above the lowest (kJ/mol)
1          C1-O2-C3-O4 -73°; O2-C3-O4-C5 158°; C3-O4-C5-O6 8°; O4-C5-C7-S8 96°; C5-C7-S8-C9 67°    0.00
2          C1-O2-C3-O4 -73°; O2-C3-O4-C5 135°; C3-O4-C5-O6 6°; O4-C5-C7-S8 103°; C5-C7-S8-C9 67°   0.34
3          C1-O2-C3-O4 73°; O2-C3-O4-C5 -105°; C3-O4-C5-O6 -3°; O4-C5-C7-S8 104°; C5-C7-S8-C9 67°  1.37
4          C1-O2-C3-O4 72°; O2-C3-O4-C5 -165°; C3-O4-C5-O6 -2°; O4-C5-C7-S8 113°; C5-C7-S8-C9 66°  3.08